Computed acidities (gas phase, 298.15 K, ±0.019 eV):

C#CCC1C=C1[SiH3]

{"ion_formed": "[C-]#CCC1C=C1[SiH3]", "atom": "C", "deprotonation_enthalpy_ev": 16.315}

C#CCNCC#C

{"ion_formed": "[C-]#CCNCC#C", "atom": "C", "deprotonation_enthalpy_ev": 16.183}
{"ion_formed": "C#CC[N-]CC#C", "atom": "N", "deprotonation_enthalpy_ev": 16.473}

CS(=O)CCB(O)O

{"ion_formed": "CS(=O)CCB([O-])O", "atom": "O", "deprotonation_enthalpy_ev": 15.197}
{"ion_formed": "[CH2-]S(=O)CCB(O)O", "atom": "C", "deprotonation_enthalpy_ev": 15.772}
{"ion_formed": "CS(=O)[CH-]CB(O)O", "atom": "C", "deprotonation_enthalpy_ev": 15.947}

O=CCS(=O)(=O)O

{"ion_formed": "O=CCS(=O)(=O)[O-]", "atom": "O", "deprotonation_enthalpy_ev": 13.440}

CC(=O)NC#[N+][O-]

{"ion_formed": "[CH2-]C(=O)NC#[N+][O-]", "atom": "C", "deprotonation_enthalpy_ev": 15.362}